## Enthalpies of homolysis, computed (gas phase, 298.15 K, some bonds left out, machine-learned potential, ±2 kJ/mol)

### NC(=O)C1CN(S)CCO1

bond	radicals formed	enthalpy of homolysis (kJ/mol)
N-H	[NH]C(=O)C1CN(S)CCO1 + [H] (hydrogen atom)	487
C-N	[NH2] (amino radical) + O=[C]C1CN(S)CCO1	428
C-H	NC(=O)C1CN(S)C[CH]O1 + [H] (hydrogen atom)	410
C-H	NC(=O)C1[CH]N(S)CCO1 + [H] (hydrogen atom)	397
C-H	NC(=O)C1CN(S)[CH]CO1 + [H] (hydrogen atom)	396
C-C	N[C]=O + SN1C[CH]OCC1	363
S-H	NC(=O)C1CN([S])CCO1 + [H] (hydrogen atom)	299
N-S	NC(=O)C1C[N]CCO1 + [SH] (sulfanyl radical)	263

### NC(=O)C1CN(c2ccccc2)CCO1

bond	radicals formed	enthalpy of homolysis (kJ/mol)
N-H	[NH]C(=O)C1CN(c2ccccc2)CCO1 + [H] (hydrogen atom)	487
C-H	NC(=O)C1CN(c2cc[c]cc2)CCO1 + [H] (hydrogen atom)	475
C-H	NC(=O)C1CN(c2c[c]ccc2)CCO1 + [H] (hydrogen atom)	470
C-H	NC(=O)C1CN(c2[c]cccc2)CCO1 + [H] (hydrogen atom)	466
C-N	[NH2] (amino radical) + O=[C]C1CN(c2ccccc2)CCO1	427
C-H	NC(=O)C1CN(c2ccccc2)C[CH]O1 + [H] (hydrogen atom)	410
C-N	NC(=O)C1C[N]CCO1 + [c]1ccccc1 (phenyl radical)	402
C-H	NC(=O)C1[CH]N(c2ccccc2)CCO1 + [H] (hydrogen atom)	383
C-H	NC(=O)C1CN(c2ccccc2)[CH]CO1 + [H] (hydrogen atom)	382
C-H	NC(=O)[C]1CN(c2ccccc2)CCO1 + [H] (hydrogen atom)	377
C-C	N[C]=O + [CH]1CN(c2ccccc2)CCO1	366